## Bond dissociation enthalpies of C=C(C)CP (calculated, gas phase, 298.15 K, ±1.7 kJ/mol)

{"bond": "C-H", "radicals_formed": "[CH]=C(C)CP + [H]", "bond_dissociation_enthalpy_kj_per_mol": 469.5}
{"bond": "C-C", "radicals_formed": "C=[C]CP + [CH3]", "bond_dissociation_enthalpy_kj_per_mol": 416.0}
{"bond": "C-C", "radicals_formed": "C=[C]C + [CH2]P", "bond_dissociation_enthalpy_kj_per_mol": 395.5}
{"bond": "C-H", "radicals_formed": "[CH2]C(=C)CP + [H]", "bond_dissociation_enthalpy_kj_per_mol": 370.4}
{"bond": "C-H", "radicals_formed": "C=C(C)[CH]P + [H]", "bond_dissociation_enthalpy_kj_per_mol": 357.2}
{"bond": "P-H", "radicals_formed": "C=C(C)C[PH] + [H]", "bond_dissociation_enthalpy_kj_per_mol": 341.2}
{"bond": "C-P", "radicals_formed": "[CH2]C(=C)C + [PH2]", "bond_dissociation_enthalpy_kj_per_mol": 242.3}